Computed enthalpies of isomers (isolated molecules, 298.15 K, from a machine-learned potential, ±1.5 kJ/mol):

**C15H20N4**

isomer: relative enthalpy (kJ/mol)
- C#C[C@@H]1CC[C@@]2(NCc3cccc(C)n3)CNN[C@H]12: 58
- C#C[C@@H]1CC[C@]2(NCc3cccc(C)n3)CNN[C@@H]12: 54
- C#C[C@@H]1CC[C@]2(NCc3cccc(C)n3)CNN[C@H]12: 0

**C6H12O4S**

- CS(=O)(=O)CC(O)(O)C1CC1: 124
- C=CCC[C@@H](C)OS(=O)(=O)O: 99
- CC(=O)O[C@@H](CO)C[S@@](C)=O: 93
- CC(=O)CCC(O)(O)[S@@](C)=O: 83
- CC(=O)CC[C@@H](O)S(C)(=O)=O: 65
- COC(=O)[C@@H](C)CS(C)(=O)=O: 50
- COC(=O)C[C@@H](C)S(C)(=O)=O: 46
- CC(=O)OC[C@@H](C)S(C)(=O)=O: 37
- CC(C)(CS(C)(=O)=O)C(=O)O: 7
- C[C@@H](CCS(C)(=O)=O)C(=O)O: 5
- C[C@@H](CCC(=O)O)S(C)(=O)=O: 2
- CC(C)(CC(=O)O)S(C)(=O)=O: 0

**C4H4ClN3**

- ClCc1nccnn1: 173
- N#CC(N)(C#N)CCl: 138
- Nc1ccc(Cl)nn1: 123
- Nc1cnc(Cl)nc1: 57
- Nc1cnc(Cl)cn1: 46
- Nc1ncc(Cl)cn1: 17
- Nc1ccnc(Cl)n1: 11
- Nc1nccc(Cl)n1: 0